One bond to hydrogen stretched or pressed: calculated positions (Å) and forces (kcal/mol/Å, ±0.2); atoms in the order of the SMILES, hydrogens last

molecule                       bond     relaxed length (Å)  length (Å)  force on H, away from its neighbour (kcal/mol/Å)  energy above the relaxed shape (kcal/mol)
CC(C)(C)[C@@H]1CC[C@H](CF)CC1  C11–H31  1.093               1.202       -58.9                                             3.6
CC(=O)N[C@H](O)[C@H](O)CF      C5–H15   1.095               1.205       -57.4                                             3.5
O=C(/C=C/CO)CC(F)F             C7–H17   1.091               0.960       146.8                                             8.4

## CC(C)(C)[C@@H]1CC[C@H](CF)CC1

atom x y z Fx Fy Fz
C1 -2.361 -1.308 -1.066 -0.1 0.3 -0.7
C2 -1.814 -0.328 -0.027 0.1 -0.1 0.1
C3 -2.511 -0.629 1.302 0.3 0.2 -0.2
C4 -2.172 1.095 -0.457 -0.3 -0.3 0.4
C5 -0.284 -0.527 0.129 0.3 -0.7 0.4
C6 0.349 0.344 1.217 0.0 0.0 0.4
C7 1.830 0.024 1.410 -1.4 -0.6 -0.2
C8 2.635 0.159 0.119 2.1 0.2 -2.3
C9 2.796 1.602 -0.307 0.0 0.5 0.2
F10 3.469 2.318 0.679 -0.1 -0.2 0.0
C11 1.982 -0.662 -0.994 24.6 8.1 -44.8
C12 0.497 -0.346 -1.175 1.5 0.6 -2.1
H13 -2.082 -2.334 -0.820 0.2 -0.2 0.0
H14 -3.451 -1.254 -1.093 0.0 0.0 0.1
H15 -1.999 -1.087 -2.069 -0.1 -0.1 0.3
H16 -3.593 -0.606 1.168 -0.2 -0.1 -0.1
H17 -2.238 -1.620 1.670 0.0 0.1 0.0
H18 -2.262 0.101 2.071 0.0 0.1 0.1
H19 -3.256 1.189 -0.549 0.1 0.1 0.0
H20 -1.737 1.346 -1.424 0.1 0.1 -0.4
H21 -1.839 1.833 0.272 0.0 0.1 0.1
H22 -0.150 -1.574 0.438 -0.1 0.1 0.0
H23 -0.163 0.201 2.168 0.1 0.1 -0.2
H24 0.231 1.399 0.957 0.0 0.1 0.0
H25 2.257 0.667 2.179 0.4 0.2 -0.1
H26 1.922 -1.005 1.767 0.2 0.0 0.0
H27 3.644 -0.225 0.293 -0.4 0.1 -0.1
H28 3.386 1.674 -1.221 0.1 -0.3 -0.1
H29 1.840 2.101 -0.464 0.0 0.0 -0.1
H30 2.085 -1.721 -0.742 1.2 0.3 -2.1
H31 2.568 -0.497 -2.031 -28.5 -8.4 50.9
H32 0.377 0.680 -1.533 0.0 0.0 0.0
H33 0.099 -0.993 -1.955 -0.1 -0.1 0.0

## CC(=O)N[C@H](O)[C@H](O)CF

atom x y z Fx Fy Fz
C1 1.617 -2.159 -1.941 0.0 -0.1 -0.4
C2 1.533 -1.191 -0.794 1.1 0.3 1.1
O3 2.517 -0.878 -0.132 -0.7 -0.4 -0.6
N4 0.311 -0.680 -0.516 0.8 2.4 0.9
C5 0.196 0.382 0.463 26.2 38.8 -15.3
O6 0.680 -0.010 1.714 0.3 1.9 -3.9
C7 -1.269 0.727 0.641 2.1 2.9 -1.6
O8 -1.793 0.991 -0.648 -0.1 -0.6 0.2
C9 -1.429 1.923 1.544 0.0 0.1 0.1
F10 -2.787 2.231 1.595 -0.1 -0.1 0.2
H11 2.176 -3.034 -1.620 -0.1 0.1 0.0
H12 2.171 -1.685 -2.750 0.0 -0.1 0.1
H13 0.639 -2.462 -2.308 0.0 0.0 0.1
H14 -0.459 -0.824 -1.147 0.3 0.8 0.3
H15 0.804 1.341 0.059 -29.4 -45.5 19.0
H16 1.598 -0.272 1.555 -0.3 0.0 -0.1
H17 -1.768 -0.135 1.092 0.1 -0.4 0.2
H18 -2.686 1.324 -0.531 0.0 0.1 0.1
H19 -0.912 2.790 1.135 -0.1 -0.2 -0.1
H20 -1.084 1.708 2.551 0.0 0.0 0.0

## O=C(/C=C/CO)CC(F)F

atom x y z Fx Fy Fz
O1 -1.730 -0.883 -0.096 -0.4 -0.2 -0.8
C2 -0.771 -0.317 0.388 -0.8 -2.5 0.5
C3 0.446 0.013 -0.390 0.2 0.8 1.1
C4 0.527 -0.302 -1.683 -0.5 0.1 -1.0
C5 1.696 -0.009 -2.553 0.4 -0.5 0.3
O6 2.702 0.643 -1.803 -0.7 -0.1 0.4
C7 -0.738 0.060 1.854 -50.7 -129.1 -16.0
C8 -2.093 -0.023 2.501 -1.2 -3.3 -0.9
F9 -2.860 1.021 2.094 0.7 0.3 -0.1
F10 -1.958 0.088 3.851 0.2 0.4 0.5
H11 1.263 0.517 0.108 -0.1 -0.1 -0.1
H12 -0.315 -0.804 -2.150 0.3 0.1 0.2
H13 2.065 -0.951 -2.973 -0.1 0.1 -0.1
H14 1.362 0.611 -3.391 -0.2 0.2 -0.1
H15 3.435 0.836 -2.387 0.6 0.1 -0.4
H16 -0.057 -0.624 2.365 -1.1 -1.9 -0.5
H17 -0.390 0.947 1.968 53.6 135.6 17.0
H18 -2.630 -0.941 2.281 -0.4 0.0 0.1